Tautomers (calculated, isolated molecules, 298.15 K, ±0.6 kcal/mol):

| tautomer A | tautomer B | ΔH (A to B) (kcal/mol) | ΔG (A to B) (kcal/mol) | B at equilibrium (%) |
| --- | --- | --- | --- | --- |
| N#Cc1cccc(C(O)=CC2CC2)c1 | N#Cc1cccc(C(=O)CC2CC2)c1 | -8.0 | -8.3 | >99 |